Calculated conformers of CC(=O)N/C=C\C(=O)OCF (isolated molecules, atoms numbered as in the SMILES, hydrogens last, from a machine-learned potential, ±0.1 kcal/mol)

conformer  shape                                                                                                                         relative energy (kcal/mol)
1          C1-C2-N4-C5 -179°; C2-N4-C5-C6 -180°; C5-C6-C7-O8 -1°; C6-C7-O9-C10 -177°; C7-O9-C10-F11 83°; hydrogen bond N4-H···O8 1.97 Å  0.00
2          C1-C2-N4-C5 179°; C2-N4-C5-C6 -180°; C5-C6-C7-O8 0°; C6-C7-O9-C10 180°; C7-O9-C10-F11 180°; hydrogen bond N4-H···O8 1.97 Å    1.66
3          C1-C2-N4-C5 -1°; C2-N4-C5-C6 -179°; C5-C6-C7-O8 -1°; C6-C7-O9-C10 177°; C7-O9-C10-F11 -84°; hydrogen bond N4-H···O8 2.01 Å    2.95
4          C1-C2-N4-C5 179°; C2-N4-C5-C6 180°; C5-C6-C7-O8 -180°; C6-C7-O9-C10 180°; C7-O9-C10-F11 -179°                                 4.43
5          C1-C2-N4-C5 0°; C2-N4-C5-C6 179°; C5-C6-C7-O8 0°; C6-C7-O9-C10 -179°; C7-O9-C10-F11 179°; hydrogen bond N4-H···O8 2.00 Å      4.50